Calculated isomers (gas phase, 298.15 K, machine-learned potential, ±0.3 kcal/mol)

C8H8N8O3S

isomer,relative enthalpy (kcal/mol)
NC(=O)[C@](C/C=N\O)(c1nnns1)c1nnncc1O,0.0
NC(=O)[C@](C/C=N/O)(c1nnns1)c1nnncc1O,2.5

C10H16N6O

isomer,relative enthalpy (kcal/mol)
C=CC[C@]1(N(C)C(=O)Nc2cn[nH]n2)N[C@H]1C,0.0
C=CC[C@]1(N(C)C(=O)Nc2cn[nH]n2)N[C@@H]1C,1.3

C16H14S

isomer,relative enthalpy (kcal/mol)
C(=C/C=C/c1cccs1)/C=C/c1ccccc1,0.0
C(/C=C\c1ccccc1)=C/C=C/c1cccs1,2.6
C(/C=C\c1cccs1)=C/C=C/c1ccccc1,2.6
C(=C/C=C\c1cccs1)/C=C\c1ccccc1,5.5